Conformers of CC(=O)Nc1cc(CN)oc1C1CC1, computed (isolated molecules, atoms numbered as in the SMILES, hydrogens last, from a machine-learned potential, ±0.1 kcal/mol):

conformer: shape, energy above the lowest (kcal/mol)
1: C1-C2-N4-C5 -179°; C2-N4-C5-C6 -8°; C6-C7-C8-N9 112°; C7-C8-N9-H22 -56°; O10-C11-C12-C13 64°, 0.00
2: C1-C2-N4-C5 177°; C2-N4-C5-C6 -3°; C6-C7-C8-N9 112°; C7-C8-N9-H22 -57°; O10-C11-C12-C13 62°, 0.01
3: C1-C2-N4-C5 177°; C2-N4-C5-C6 3°; C6-C7-C8-N9 119°; C7-C8-N9-H22 175°; O10-C11-C12-C13 61°, 1.37
4: C1-C2-N4-C5 178°; C2-N4-C5-C6 -8°; C6-C7-C8-N9 -117°; C7-C8-N9-H22 -59°; O10-C11-C12-C13 64°, 1.37